## Calculated bond strengths (gas phase, 298.15 K, ±0.5 kcal/mol)

### COC(=O)c1ccc(S)nc1

| bond | radicals formed | bond dissociation enthalpy (kcal/mol) |
| --- | --- | --- |
| C-O | [CH3] (methyl radical) + [O]C(=O)c1ccc(S)nc1 | 88.7 |
| C-O | C[O] (methoxy radical) + O=[C]c1ccc(S)nc1 | 101.0 |
| C-C | CO[C]=O + Sc1cc[c]cn1 | 109.1 |
| C-S | COC(=O)c1cc[c]nc1 + [SH] (sulfanyl radical) | 85.7 |
| C-H | [CH2]OC(=O)c1ccc(S)nc1 + [H] (hydrogen atom) | 99.4 |
| C-H | COC(=O)c1[c]cc(S)nc1 + [H] (hydrogen atom) | 113.7 |
| C-H | COC(=O)c1c[c]c(S)nc1 + [H] (hydrogen atom) | 113.9 |
| S-H | COC(=O)c1ccc([S])nc1 + [H] (hydrogen atom) | 87.4 |
| C-H | COC(=O)c1[c]nc(S)cc1 + [H] (hydrogen atom) | 108.8 |

### COC(=O)c1ccc(SC)nc1

| bond | radicals formed | bond dissociation enthalpy (kcal/mol) |
| --- | --- | --- |
| C-O | [CH3] (methyl radical) + CSc1ccc(C([O])=O)cn1 | 88.4 |
| C-O | C[O] (methoxy radical) + CSc1ccc([C]=O)cn1 | 100.7 |
| C-C | CO[C]=O + CSc1cc[c]cn1 | 109.3 |
| C-S | COC(=O)c1cc[c]nc1 + C[S] | 85.4 |
| C-S | COC(=O)c1ccc([S])nc1 + [CH3] (methyl radical) | 75.3 |
| C-H | [CH2]OC(=O)c1ccc(SC)nc1 + [H] (hydrogen atom) | 99.3 |
| C-H | COC(=O)c1[c]cc(SC)nc1 + [H] (hydrogen atom) | 113.5 |
| C-H | COC(=O)c1c[c]c(SC)nc1 + [H] (hydrogen atom) | 113.8 |
| C-H | [CH2]Sc1ccc(C(=O)OC)cn1 + [H] (hydrogen atom) | 94.8 |
| C-H | COC(=O)c1[c]nc(SC)cc1 + [H] (hydrogen atom) | 108.5 |

### COC(=O)c1ccc([N+](=O)[O-])cn1

| bond | radicals formed | bond dissociation enthalpy (kcal/mol) |
| --- | --- | --- |
| C-O | [CH3] (methyl radical) + [O]C(=O)c1ccc([N+](=O)[O-])cn1 | 89.0 |
| C-O | C[O] (methoxy radical) + O=[C]c1ccc([N+](=O)[O-])cn1 | 101.6 |
| C-C | CO[C]=O + O=[N+]([O-])c1cc[c]nc1 | 100.2 |
| C-H | [CH2]OC(=O)c1ccc([N+](=O)[O-])cn1 + [H] (hydrogen atom) | 99.4 |
| C-H | COC(=O)c1[c]cc([N+](=O)[O-])cn1 + [H] (hydrogen atom) | 115.6 |
| C-H | COC(=O)c1c[c]c([N+](=O)[O-])cn1 + [H] (hydrogen atom) | 115.5 |
| C-H | COC(=O)c1ccc([N+](=O)[O-])[c]n1 + [H] (hydrogen atom) | 109.5 |
| C-N | COC(=O)c1cc[c]cn1 + O=[N+][O-] | 71.1 |